Deprotonation enthalpies (calculated, gas phase, 298.15 K, machine-learned potential, ±2 kJ/mol):

CC(=O)OC1NC1F

ion formed,atom,deprotonation enthalpy (kJ/mol)
CC(=O)OC1[N-]C1F,N,1477
[CH2-]C(=O)OC1NC1F,C,1506

CC(C)(C)C1NC1[N+](=O)[O-]

ion formed,atom,deprotonation enthalpy (kJ/mol)
CC(C)(C)C1[N-]C1[N+](=O)[O-],N,1506
CC(C)(C)C1N[C-]1[N+](=O)[O-],C,1538

CC(C)C1NC1C(F)F

ion formed,atom,deprotonation enthalpy (kJ/mol)
CC(C)C1[N-]C1C(F)F,N,1560

CC(C)C1NC1CN

ion formed,atom,deprotonation enthalpy (kJ/mol)
CC(C)C1[N-]C1CN,N,1595
CC(C)C1NC1C[NH-],N,1619